Vibrations (computed, gas phase, harmonic)

NC(=O)C[C@](c1c[nH]cn1)([C@@H]1CCCc2ccccc21)S(N)(=O)=O, C16H20N4O3S:

Frequencies (harmonic, cm-1): 32, 53, 58, 68, 80, 85, 105, 108, 130, 167, 187, 199, 220, 237, 248, 274, 305, 308, 328, 339, 364, 381, 390, 397, 432, 473, 479, 488, 500, 502, 519, 550, 566, 576, 589, 605, 636, 658, 668, 701, 737, 750, 759, 767, 784, 789, 812, 826, 842, 868, 890, 900, 909, 918, 938, 949, 955, 976, 995, 1006, 1015, 1024, 1064, 1074, 1096, 1106, 1118, 1126, 1139, 1146, 1155, 1169, 1179, 1190, 1204, 1226, 1231, 1244, 1261, 1270, 1302, 1308, 1326, 1330, 1337, 1352, 1367, 1372, 1378, 1393, 1394, 1430, 1459, 1471, 1486, 1494, 1497, 1510, 1524, 1531, 1578, 1618, 1624, 1636, 1653, 1752, 3009, 3036, 3044, 3064, 3069, 3081, 3083, 3094, 3116, 3166, 3186, 3201, 3214, 3266, 3278, 3383, 3596, 3602, 3673, 3730
Zero-point energy: 225.1 kcal/mol
Entropy at 298.15 K (vibrations below 60 cm^-1 counted as 60): 626.3 J/(mol K)
Rotational constants (GHz): 0.342, 0.204, 0.185

CC(=O)[C@H](OC(=O)c1ccc2ccncc2c1)Sc1ncc(C)[nH]1, C17H15N3O3S:

Frequencies (harmonic, cm-1): 12, 20, 25, 42, 58, 60, 69, 92, 99, 126, 140, 161, 183, 184, 197, 226, 248, 263, 312, 336, 349, 382, 392, 401, 435, 476, 480, 492, 513, 519, 535, 549, 626, 637, 645, 653, 657, 680, 701, 742, 760, 795, 797, 802, 826, 843, 873, 882, 931, 932, 964, 968, 979, 985, 994, 1004, 1005, 1042, 1045, 1053, 1059, 1069, 1122, 1156, 1165, 1174, 1178, 1181, 1235, 1253, 1260, 1282, 1285, 1311, 1354, 1371, 1386, 1393, 1399, 1424, 1428, 1437, 1450, 1450, 1475, 1485, 1486, 1493, 1511, 1544, 1612, 1622, 1634, 1675, 1781, 1789, 3041, 3044, 3088, 3104, 3123, 3141, 3148, 3161, 3183, 3187, 3190, 3200, 3212, 3257, 3652
Zero-point energy: 185.6 kcal/mol
Entropy at 298.15 K (vibrations below 60 cm^-1 counted as 60): 650.9 J/(mol K)
Rotational constants (GHz): 0.370, 0.132, 0.112

CC(=O)OCOC(=O)c1cccc(Cl)c1, C10H9ClO4:

Frequencies (harmonic, cm-1): 20, 30, 49, 58, 83, 123, 126, 170, 199, 234, 258, 342, 374, 416, 429, 437, 489, 515, 555, 615, 660, 681, 690, 755, 767, 824, 835, 863, 931, 945, 1004, 1009, 1016, 1033, 1074, 1080, 1104, 1116, 1145, 1185, 1193, 1252, 1291, 1312, 1335, 1350, 1410, 1455, 1464, 1480, 1487, 1495, 1511, 1625, 1644, 1796, 1822, 3068, 3129, 3144, 3185, 3199, 3204, 3215, 3222, 3229
Zero-point energy: 111.2 kcal/mol
Entropy at 298.15 K (vibrations below 60 cm^-1 counted as 60): 507.9 J/(mol K)
Rotational constants (GHz): 1.298, 0.216, 0.203

CCc1ncccc1C1CC1, C10H13N:

Frequencies (harmonic, cm-1): 53, 65, 104, 146, 186, 228, 278, 341, 358, 463, 477, 555, 562, 598, 709, 784, 795, 797, 819, 825, 845, 922, 942, 966, 992, 997, 1043, 1054, 1076, 1082, 1088, 1106, 1135, 1142, 1181, 1206, 1224, 1256, 1269, 1289, 1326, 1362, 1400, 1408, 1473, 1473, 1492, 1493, 1504, 1515, 1518, 1616, 1636, 3037, 3065, 3104, 3118, 3128, 3144, 3149, 3153, 3173, 3187, 3208, 3231, 3244
Zero-point energy: 130.3 kcal/mol
Entropy at 298.15 K (vibrations below 60 cm^-1 counted as 60): 417.8 J/(mol K)
Rotational constants (GHz): 1.409, 1.074, 0.676